Enthalpies of isomers (computed, isolated molecules, 298.15 K)

**C11H16FNO8S3 (±1.4 kJ/mol)**

isomer: ΔH relative to the lowest isomer listed (kJ/mol)
- CO[C@]1(SCS(N)(=O)=O)OCC[C@H]1S(=O)(=O)[C@H](F)OC#CC(C)=O: 0.0
- CO[C@]1(SCS(N)(=O)=O)OCC[C@@H]1S(=O)(=O)[C@H](F)OC#CC(C)=O: 3.9
- CO[C@]1(SCS(N)(=O)=O)OCC[C@@H]1S(=O)(=O)[C@@H](F)OC#CC(C)=O: 8.8
- CO[C@]1(SCS(N)(=O)=O)OCC[C@H]1S(=O)(=O)[C@@H](F)OC#CC(C)=O: 25.0

**C12H15NO2 (±1 kJ/mol)**

- C=C(CO/C=C\c1ccc(N)cc1)OC: 0.0
- C=C(CO/C=C/c1ccc(N)cc1)OC: 3.1

**C17H26N4O3 (±1.4 kJ/mol)**

- CCN(c1cnc(C(C)=O)[nH]1)[C@]1(NC(=O)C2CCC2)COC[C@@H]1C: 0.0
- CCN(c1cnc(C(C)=O)[nH]1)[C@]1(NC(=O)C2CCC2)COC[C@H]1C: 0.5

**C7H10FN3S (±0.9 kJ/mol)**

- C=C[C@H]1CN[C@@](N)(C#N)S[C@H]1F: 0.0
- C=C[C@H]1CN[C@](N)(C#N)S[C@@H]1F: 5.0
- C=C[C@H]1CN[C@](N)(C#N)S[C@H]1F: 6.8
- C=C[C@H]1CN[C@@](N)(C#N)S[C@@H]1F: 6.9

**C7H11ClO2 (±1.9 kJ/mol)**

- O=C(O)C[C@H]1CC[C@@H]1CCl: 0.0
- CC(=O)O[C@H]1CC[C@@H]1CCl: 25.0
- C=CC[C@H](Cl)CC(=O)OC: 32.0
- O=CC[C@H](CCl)C[C@@H]1CO1: 140.7

**C12H17N3O3S (±1.2 kJ/mol)**

- CCO[C@H]1CC[C@@H](NC(=O)c2nsc(C(C)=O)n2)C1: 0.0
- CCO[C@H]1CC[C@H](NC(=O)c2nsc(C(C)=O)n2)C1: 8.6

**C14H29N2P (±1.1 kJ/mol)**

- CP(C)[C@H]1[C@H](C(C)(C)C)CCN[C@]2(CN)C[C@H]12: 0.0
- CP(C)[C@H]1[C@@H](C(C)(C)C)CCN[C@@]2(CN)C[C@H]12: 52.2
- CP(C)[C@H]1[C@H](C(C)(C)C)CCN[C@@]2(CN)C[C@H]12: 60.4
- CP(C)[C@H]1[C@@H](C(C)(C)C)CCN[C@]2(CN)C[C@@H]12: 83.7

**C10H17F2N3O3Si (±1.2 kJ/mol)**

- C[Si](C)(C)N(C(=O)[C@@H]1[C@@H](C#N)OO[C@H]1CN)C(F)F: 0.0
- C[Si](C)(C)N(C(=O)[C@H]1[C@@H](C#N)OO[C@@H]1CN)C(F)F: 7.5
- C[Si](C)(C)N(C(=O)[C@H]1[C@H](C#N)OO[C@H]1CN)C(F)F: 9.3
- C[Si](C)(C)N(C(=O)[C@H]1[C@@H](C#N)OO[C@H]1CN)C(F)F: 28.9